Relaxed molecules: calculated positions (Å); atoms in the order of the SMILES, hydrogens last

atom	x (Å)	y (Å)	z (Å)
C1	1.541	-1.545	2.966
O2	1.050	-1.277	1.674
C3	-0.328	-0.986	1.695
C4	-0.807	-0.717	0.297
C5	-0.211	-1.426	-0.864
C6	0.085	0.045	-0.651
C7	-0.578	0.994	-1.567
O8	-1.682	0.853	-2.035
O9	0.204	2.055	-1.829
C10	-0.372	3.004	-2.731
H11	1.039	-2.413	3.405
H12	1.397	-0.687	3.629
H13	2.602	-1.754	2.874
H14	-0.881	-1.834	2.119
H15	-0.515	-0.113	2.332
H16	-1.858	-0.478	0.215
H17	0.611	-2.098	-0.675
H18	-0.864	-1.663	-1.690
H19	1.072	0.309	-0.309
H20	0.371	3.785	-2.845
H21	-0.586	2.534	-3.688
H22	-1.294	3.408	-2.322

Bonds of each atom but hydrogen, with their lengths:
C1: O2 1.408, H11 1.095, H12 1.094, H13 1.085
O2: C1 1.408, C3 1.409
C3: O2 1.409, C4 1.502, H14 1.098, H15 1.097
C4: C3 1.502, C5 1.485, C6 1.508, H16 1.081
C5: C4 1.485, C6 1.516, H17 1.078, H18 1.079
C6: C4 1.508, C5 1.516, C7 1.476, H19 1.077
C7: C6 1.476, O8 1.207, O9 1.344
O8: C7 1.207
O9: C7 1.344, C10 1.430
C10: O9 1.430, H20 1.084, H21 1.087, H22 1.087

Double bond: C7=O8

SMILES: COC[C@@H]1C[C@H]1C(=O)OC


atom	x (Å)	y (Å)	z (Å)
C1	-1.179	3.191	-0.644
O2	-1.291	1.791	-0.753
C3	-0.269	1.247	-1.559
C4	-0.427	-0.255	-1.551
N5	-0.262	-0.807	-0.225
C6	0.935	-1.248	0.204
O7	1.932	-1.327	-0.497
C8	0.972	-1.627	1.688
N9	-0.348	-1.715	2.272
S10	1.929	-3.172	1.904
H11	-0.219	3.476	-0.204
H12	-1.984	3.532	0.001
H13	-1.272	3.673	-1.622
H14	-0.347	1.626	-2.584
H15	0.716	1.521	-1.164
H16	-1.417	-0.519	-1.919
H17	0.326	-0.707	-2.194
H18	-0.967	-0.655	0.477
H19	1.507	-0.819	2.188
H20	-0.297	-1.652	3.279
H21	-0.773	-2.605	2.044
H22	2.737	-2.949	0.859

Bonds of each atom but hydrogen, with their lengths:
C1: O2 1.409, H11 1.094, H12 1.086, H13 1.094
O2: C1 1.409, C3 1.411
C3: O2 1.411, C4 1.510, H14 1.096, H15 1.096
C4: C3 1.510, N5 1.446, H16 1.089, H17 1.088
N5: C4 1.446, C6 1.346, H18 1.006
C6: N5 1.346, O7 1.221, C8 1.532
O7: C6 1.221
C8: C6 1.532, N9 1.446, S10 1.830, H19 1.090
N9: C8 1.446, H20 1.010, H21 1.012
S10: C8 1.830, H22 1.340

Double bond: C6=O7

C8 [C@@H]: H19, N9, S10 clockwise seen from C6

SMILES: COCCNC(=O)[C@@H](N)S